Electron affinities of radicals, calculated (gas phase, 298.15 K, ±0.5 kcal/mol)

| radical | anion | electron affinity (kcal/mol) |
| --- | --- | --- |
| C#CCC([NH])(C#N)C1CC1 | C#CCC([NH-])(C#N)C1CC1 | 46.6 |
| [C]#CCC(N)(C#N)C1CC1 | [C-]#CCC(N)(C#N)C1CC1 | 79.6 |